Binding of pairs of molecules (computed, gas phase, best geometry found, against the relaxed molecules far apart, ±0.1 kcal/mol)

| pair | binding energy (kcal/mol) | closest contact |
| --- | --- | --- |
| CS/C=C/C#N with fluoromethane (CF) | 4.7 | H···F 2.21 Å |